# Bond lengths and angles (calculated, gas phase, atoms numbered as in the SMILES, hydrogens last)

## CC(=O)N[C@H]1COC1=O

bond	length (Å)
C1-C2	1.505
C2=O3	1.218
C2-N4	1.363
N4-C5	1.434
C5-C6	1.527
C6-O7	1.474
O7-C8	1.360
C8=O9	1.188
C8-C5	1.525

angle	value (degrees)
C1-C2-O3	123.0
C1-C2-N4	116.4
O3-C2-N4	120.6
C2-N4-C5	118.8
N4-C5-C6	117.9
N4-C5-C8	113.5
C6-C5-C8	83.6
C5-C6-O7	90.0
C6-O7-C8	91.7
O7-C8-O9	128.9
O7-C8-C5	94.5
O9-C8-C5	136.6

## CO[C@]12CC[C@H](C#C[C@H]3CCSC3)[C@]1([N+](=O)[O-])Cc1[nH]ccc1C2

bond	length (Å)
C1-O2	1.412
O2-C3	1.429
C3-C4	1.521
C4-C5	1.536
C5-C6	1.560
C6-C7	1.458
C7#C8	1.207
C8-C9	1.463
C9-C10	1.533
C10-C11	1.522
C11-S12	1.824
S12-C13	1.825
C6-C14	1.559
C14-N15	1.531
N15=O16	1.218
N15-O17	1.226
C14-C18	1.522
C18-C19	1.493
C19:N20	1.366
N20:C21	1.373
C21:C22	1.373
C22:C23	1.424
C23-C24	1.498
C14-C3	1.557
C23:C19	1.373
C24-C3	1.523
C13-C9	1.535

angle	value (degrees)
C1-O2-C3	115.7
O2-C3-C4	107.8
O2-C3-C14	100.9
O2-C3-C24	112.5
C4-C3-C14	104.5
C4-C3-C24	118.3
C14-C3-C24	111.1
C3-C4-C5	103.7
C4-C5-C6	107.0
C5-C6-C7	113.2
C5-C6-C14	105.7
C7-C6-C14	112.1
C6-C7-C8	177.8
C7-C8-C9	174.5